Deprotonation enthalpies (computed, isolated molecules, 298.15 K, ±3 kJ/mol)

**C[Si](C)(C)OB(O)C1CCC2CCCCC2C1**

ion formed	atom	deprotonation enthalpy (kJ/mol)
C[Si](C)(C)OB([O-])C1CCC2CCCCC2C1	O	1462.6

**C[Si](C)(C)OB(O)Nc1cncs1**

ion formed	atom	deprotonation enthalpy (kJ/mol)
C[Si](C)(C)OB([O-])Nc1cncs1	O	1423.6
C[Si](C)(C)OB(O)[N-]c1cncs1	N	1470.7

**C[Si](C)(C)c1c(CCCc2ccncn2)cccc1S(C)(=O)=O**

ion formed	atom	deprotonation enthalpy (kJ/mol)
[CH2-]S(=O)(=O)c1cccc(CCCc2ccncn2)c1[Si](C)(C)C	C	1485.7

**C[Si](C)(C)c1cc(B(O)O)c2nccc(C(F)F)c2c1**

ion formed	atom	deprotonation enthalpy (kJ/mol)
C[Si](C)(C)c1cc(B([O-])O)c2nccc(C(F)F)c2c1	O	1496.4

**C[Si](C)(C)c1cc(C(=O)C=Cn2cnnc2)c2[nH]nnc2c1S**

ion formed	atom	deprotonation enthalpy (kJ/mol)
C[Si](C)(C)c1cc(C(=O)C=Cn2cnnc2)c2[nH]nnc2c1[S-]	S	1320.5
C[Si](C)(C)c1cc(C(=O)C=Cn2cnnc2)c2[n-]nnc2c1S	N	1333.4